**Computed conformers of C1C[C@@H]2[C@H]3CCO[C@@]23CN1 (gas phase, atoms numbered as in the SMILES, hydrogens last, machine-learned potential, ±0.004 eV)**

| conformer | shape | relative energy (eV) |
| --- | --- | --- |
| 1 | differs in other angles | 0.000 |
| 2 | differs in other angles | 0.033 |
| 3 | differs in other angles | 0.057 |
| 4 | differs in other angles | 0.225 |
| 5 | differs in other angles | 0.302 |